Conformers, calculated (isolated molecules, atoms numbered as in the SMILES, hydrogens last, ±0.004 eV)

NC(=O)[C@]12C[C@](Cl)(Br)[C@H](C(=O)Nc3cnccn3)C[C@@H]1CCN2

| conformer | shape | energy above the lowest (eV) |
| --- | --- | --- |
| 1 | H24-N1-C2-O3 8°; N1-C2-C4-C5 -72°; C6-C9-C10-O11 -114°; C9-C10-N12-C13 -177°; C10-N12-C13-C14 -6°; C2 on C4 axial; N23 on C4 equatorial; Cl7 on C6 equatorial; Br8 on C6 axial; C10 on C9 equatorial; C21 on C20 equatorial | 0.000 |
| 2 | H24-N1-C2-O3 157°; N1-C2-C4-C5 -71°; C6-C9-C10-O11 99°; C9-C10-N12-C13 179°; C10-N12-C13-C14 3°; C2 on C4 axial; N23 on C4 equatorial; Cl7 on C6 equatorial; Br8 on C6 axial; C10 on C9 equatorial; C21 on C20 equatorial | 0.004 |
| 3 | H24-N1-C2-O3 -156°; N1-C2-C4-C5 -56°; C6-C9-C10-O11 -107°; C9-C10-N12-C13 -177°; C10-N12-C13-C14 -5°; C2 on C4 axial; N23 on C4 equatorial; Cl7 on C6 equatorial; Br8 on C6 axial; C10 on C9 equatorial; C21 on C20 equatorial | 0.044 |
| 4 | H24-N1-C2-O3 12°; N1-C2-C4-C5 130°; C6-C9-C10-O11 -110°; C9-C10-N12-C13 -177°; C10-N12-C13-C14 -7°; C2 on C4 axial; N23 on C4 equatorial; Cl7 on C6 equatorial; Br8 on C6 axial; C10 on C9 equatorial; C21 on C20 equatorial | 0.056 |
| 5 | H24-N1-C2-O3 -159°; N1-C2-C4-C5 -59°; C6-C9-C10-O11 96°; C9-C10-N12-C13 178°; C10-N12-C13-C14 4°; C2 on C4 axial; N23 on C4 equatorial; Cl7 on C6 equatorial; Br8 on C6 axial; C10 on C9 equatorial; C21 on C20 equatorial | 0.071 |

NC(=O)[C@]12C[C@](Cl)(Br)[C@@H](C(=O)Nc3cnccn3)C[C@H]1CCN2

| conformer | shape | energy above the lowest (eV) |
| --- | --- | --- |
| 1 | H24-N1-C2-O3 -4°; N1-C2-C4-C5 -113°; C6-C9-C10-O11 90°; C9-C10-N12-C13 176°; C10-N12-C13-C14 8°; C2 on C4 equatorial; N23 on C4 axial; Cl7 on C6 axial; Br8 on C6 equatorial; C10 on C9 equatorial; C21 on C20 equatorial | 0.000 |
| 2 | H24-N1-C2-O3 -4°; N1-C2-C4-C5 -114°; C6-C9-C10-O11 -126°; C9-C10-N12-C13 178°; C10-N12-C13-C14 -1°; C2 on C4 equatorial; N23 on C4 axial; Cl7 on C6 axial; Br8 on C6 equatorial; C10 on C9 equatorial; C21 on C20 equatorial | 0.041 |
| 3 | H24-N1-C2-O3 7°; N1-C2-C4-C5 68°; C6-C9-C10-O11 -108°; C9-C10-N12-C13 178°; C10-N12-C13-C14 5°; hydrogen bond N12-H···N23 1.85 Å | 0.166 |
| 4 | H24-N1-C2-O3 -176°; N1-C2-C4-C5 -114°; C6-C9-C10-O11 80°; C9-C10-N12-C13 -1°; C10-N12-C13-C14 155°; C2 on C4 equatorial; N23 on C4 axial; Cl7 on C6 axial; Br8 on C6 equatorial; C10 on C9 equatorial; C21 on C20 equatorial | 0.176 |

NC(=O)[C@]12C[C@](Cl)(Br)[C@@H](C(=O)Nc3cnccn3)C[C@@H]1CCN2

| conformer | shape | energy above the lowest (eV) |
| --- | --- | --- |
| 1 | H24-N1-C2-O3 -3°; N1-C2-C4-C5 -106°; C6-C9-C10-O11 79°; C9-C10-N12-C13 176°; C10-N12-C13-C14 6° | 0.000 |
| 2 | H24-N1-C2-O3 180°; N1-C2-C4-C5 -102°; C6-C9-C10-O11 -123°; C9-C10-N12-C13 180°; C10-N12-C13-C14 -1° | 0.058 |
| 3 | H24-N1-C2-O3 -157°; N1-C2-C4-C5 -57°; C6-C9-C10-O11 48°; C9-C10-N12-C13 -176°; C10-N12-C13-C14 0°; C2 on C4 axial; N23 on C4 equatorial; Cl7 on C6 equatorial; Br8 on C6 axial; C10 on C9 axial; C21 on C20 equatorial | 0.059 |
| 4 | H24-N1-C2-O3 3°; N1-C2-C4-C5 -146°; C6-C9-C10-O11 89°; C9-C10-N12-C13 175°; C10-N12-C13-C14 9° | 0.194 |

NC(=O)[C@]12C[C@@](Cl)(Br)[C@H](C(=O)Nc3cnccn3)C[C@H]1CCN2

| conformer | shape | energy above the lowest (eV) |
| --- | --- | --- |
| 1 | H24-N1-C2-O3 -180°; N1-C2-C4-C5 -105°; C6-C9-C10-O11 -113°; C9-C10-N12-C13 -173°; C10-N12-C13-C14 -7° | 0.000 |
| 2 | H24-N1-C2-O3 166°; N1-C2-C4-C5 -65°; C6-C9-C10-O11 128°; C9-C10-N12-C13 -179°; C10-N12-C13-C14 2°; C2 on C4 axial; N23 on C4 equatorial; Cl7 on C6 axial; Br8 on C6 equatorial; C10 on C9 equatorial; C21 on C20 axial | 0.076 |
| 3 | H24-N1-C2-O3 5°; N1-C2-C4-C5 -65°; C6-C9-C10-O11 -93°; C9-C10-N12-C13 -176°; C10-N12-C13-C14 -7°; C2 on C4 axial; N23 on C4 equatorial; Cl7 on C6 axial; Br8 on C6 equatorial; C10 on C9 equatorial; C21 on C20 axial | 0.112 |
| 4 | H24-N1-C2-O3 178°; N1-C2-C4-C5 74°; C6-C9-C10-O11 -111°; C9-C10-N12-C13 -177°; C10-N12-C13-C14 -1° | 0.120 |

C=CCC(=O)c1cccc(C(C)=O)c1

| conformer | shape | energy above the lowest (eV) |
| --- | --- | --- |
| 1 | C1-C2-C3-C4 -123°; C2-C3-C4-O5 -97°; C3-C4-C6-C7 180°; C9-C10-C11-C12 -1° | 0.000 |
| 2 | C1-C2-C3-C4 128°; C2-C3-C4-O5 4°; C3-C4-C6-C7 -2°; C9-C10-C11-C12 180° | 0.001 |
| 3 | C1-C2-C3-C4 -128°; C2-C3-C4-O5 -4°; C3-C4-C6-C7 -177°; C9-C10-C11-C12 2° | 0.001 |
| 4 | C1-C2-C3-C4 -126°; C2-C3-C4-O5 -95°; C3-C4-C6-C7 -3°; C9-C10-C11-C12 -180° | 0.008 |
| 5 | C1-C2-C3-C4 -128°; C2-C3-C4-O5 -100°; C3-C4-C6-C7 177°; C9-C10-C11-C12 179° | 0.012 |

CO/C=C/[C@H]1C[C@H]1C(N)=O

| conformer | shape | energy above the lowest (eV) |
| --- | --- | --- |
| 1 | C1-O2-C3-C4 -1°; C3-C4-C5-C6 150°; C6-C7-C8-N9 -162°; C7-C8-N9-H20 -172° | 0.000 |
| 2 | C1-O2-C3-C4 2°; C3-C4-C5-C6 27°; C6-C7-C8-N9 -170°; C7-C8-N9-H20 -12° | 0.103 |
| 3 | C1-O2-C3-C4 -161°; C3-C4-C5-C6 147°; C6-C7-C8-N9 -165°; C7-C8-N9-H20 -14° | 0.133 |
| 4 | C1-O2-C3-C4 1°; C3-C4-C5-C6 34°; C6-C7-C8-N9 -22°; C7-C8-N9-H20 -13° | 0.168 |